Electron affinities of radicals (calculated, gas phase, 298.15 K, ±0.02 eV)

| radical | anion | electron affinity (eV) |
| --- | --- | --- |
| COC1NCNCC1C[NH] | COC1NCNCC1C[NH-] | 0.969 |
| COC1NC[N]CC1CN | COC1NC[N-]CC1CN | 1.270 |
| COC1[N]CNCC1CN | COC1[N-]CNCC1CN | 1.479 |